One bond to hydrogen stretched or pressed, computed positions (Å) and forces (kcal/mol/Å, ±0.2). Atoms in the order of the SMILES, hydrogens last

molecule	bond	relaxed length (Å)	length (Å)	force on H, away from its neighbour (kcal/mol/Å)	energy above the relaxed shape (kcal/mol)
Nc1ccc(-c2cccs2)[nH]1	N1–H13	1.011	1.214	-107.7	13.6
C=CC[C@@H](C)N=O	C1–H9	1.081	0.952	154.1	8.8

## Nc1ccc(-c2cccs2)[nH]1

atom x y z Fx Fy Fz
N1 2.284 -2.882 -0.115 -49.7 -77.8 32.3
C2 1.705 -1.680 0.332 -0.2 -5.2 0.7
C3 2.046 -0.774 1.307 0.2 1.7 1.1
C4 1.106 0.292 1.240 1.1 -0.1 0.6
C5 0.216 0.002 0.230 0.3 -1.2 -0.3
C6 -0.936 0.733 -0.251 -0.4 0.5 -0.3
C7 -1.157 2.086 -0.223 -0.3 -0.3 -0.3
C8 -2.412 2.454 -0.776 0.1 0.5 0.2
C9 -3.125 1.381 -1.225 0.2 -0.2 0.2
S10 -2.285 -0.087 -0.951 -0.1 0.0 -0.2
N11 0.594 -1.207 -0.310 0.0 0.2 0.8
H12 3.265 -2.915 0.115 -1.1 -4.5 4.5
H13 1.745 -3.857 0.367 50.4 87.2 -38.6
H14 2.861 -0.880 2.003 -0.3 -0.1 0.1
H15 1.056 1.152 1.886 -0.1 -0.2 -0.3
H16 -0.429 2.786 0.157 0.2 0.2 0.1
H17 -2.764 3.472 -0.850 0.0 -0.1 0.0
H18 -4.093 1.371 -1.697 0.0 0.0 -0.1
H19 0.232 -1.605 -1.158 -0.3 -0.5 -0.5

## C=CC[C@@H](C)N=O

atom x y z Fx Fy Fz
C1 -0.558 -2.353 -0.472 92.1 -34.8 111.1
C2 -0.262 -1.465 0.476 2.3 -1.2 2.6
C3 -0.801 -0.070 0.521 -0.2 -0.7 -0.5
C4 0.308 0.977 0.398 0.0 0.0 -0.2
C5 0.981 0.961 -0.963 -0.2 -0.3 -0.2
N6 -0.354 2.302 0.535 -0.1 0.0 -0.1
O7 0.025 2.939 1.488 0.1 0.2 0.3
H8 -0.144 -3.350 -0.457 1.3 0.2 2.0
H9 -1.148 -2.132 -1.186 -95.5 35.6 -115.6
H10 0.414 -1.747 1.276 0.2 0.5 0.5
H11 -1.322 0.090 1.468 -0.2 0.1 0.0
H12 -1.524 0.081 -0.283 0.0 0.3 0.1
H13 1.032 0.877 1.209 -0.2 -0.2 -0.1
H14 1.432 -0.013 -1.142 0.0 0.0 0.0
H15 0.247 1.150 -1.746 0.1 0.1 0.0
H16 1.756 1.722 -1.023 0.2 0.2 0.0